Calculated bond dissociation enthalpies of CC(C)(C)C1C=N1 (gas phase, 298.15 K, some bonds left out, from a machine-learned potential, ±0.019 eV):

bond  radicals formed                            bond dissociation enthalpy (eV)
C-C   tert-butyl radical (C[C](C)C) + [CH]1C=N1  3.985
C-H   CC(C)(C)C1[C]=N1 + hydrogen atom ([H])     4.248
C-H   CC(C)(C)[C]1C=N1 + hydrogen atom ([H])     4.419
C-H   [CH2]C(C)(C)C1C=N1 + hydrogen atom ([H])   4.437